Bond lengths and angles (computed, isolated molecules, atoms numbered as in the SMILES, hydrogens last)

O=S(=O)(NC(F)(F)NS(=O)(=O)[C@]12CCC[C@H]1NCC2)c1nnon1:

| bond | length (Å) |
| --- | --- |
| O1=S2 | 1.415 |
| S2=O3 | 1.411 |
| S2-N4 | 1.624 |
| N4-C5 | 1.416 |
| C5-F6 | 1.364 |
| C5-F7 | 1.345 |
| C5-N8 | 1.419 |
| N8-S9 | 1.656 |
| S9=O10 | 1.435 |
| S9=O11 | 1.423 |
| S9-C12 | 1.777 |
| C12-C13 | 1.536 |
| C13-C14 | 1.529 |
| C14-C15 | 1.527 |
| C15-C16 | 1.528 |
| C16-N17 | 1.463 |
| N17-C18 | 1.461 |
| C18-C19 | 1.520 |
| S2-C20 | 1.773 |
| C20:N21 | 1.379 |
| N21:N22 | 1.254 |
| N22:O23 | 1.398 |
| O23:N24 | 1.351 |
| C16-C12 | 1.558 |
| N24:C20 | 1.297 |
| C19-C12 | 1.547 |

| angle | value (degrees) |
| --- | --- |
| O1-S2-O3 | 124.5 |
| O1-S2-N4 | 105.7 |
| O1-S2-C20 | 105.6 |
| O3-S2-N4 | 109.5 |
| O3-S2-C20 | 106.4 |
| N4-S2-C20 | 103.3 |
| S2-N4-C5 | 123.9 |
| N4-C5-F6 | 109.5 |
| N4-C5-F7 | 111.8 |
| N4-C5-N8 | 112.9 |
| F6-C5-F7 | 104.5 |
| F6-C5-N8 | 111.4 |
| F7-C5-N8 | 106.4 |
| C5-N8-S9 | 131.4 |

O=S(=O)(NC(F)(F)NS(=O)(=O)[C@]12CCC[C@@H]1NCC2)c1nnon1:

| bond | length (Å) |
| --- | --- |
| O1=S2 | 1.420 |
| S2=O3 | 1.413 |
| S2-N4 | 1.611 |
| N4-C5 | 1.403 |
| C5-F6 | 1.355 |
| C5-F7 | 1.351 |
| C5-N8 | 1.428 |
| N8-S9 | 1.668 |
| S9=O10 | 1.428 |
| S9=O11 | 1.425 |
| S9-C12 | 1.816 |
| C12-C13 | 1.535 |
| C13-C14 | 1.562 |
| C14-C15 | 1.560 |
| C15-C16 | 1.513 |
| C16-N17 | 1.457 |
| N17-C18 | 1.496 |
| C18-C19 | 1.560 |
| S2-C20 | 1.771 |
| C20:N21 | 1.379 |
| N21:N22 | 1.252 |
| N22:O23 | 1.401 |
| O23:N24 | 1.349 |
| C16-C12 | 1.521 |
| N24:C20 | 1.297 |
| C19-C12 | 1.530 |

| angle | value (degrees) |
| --- | --- |
| O1-S2-O3 | 123.5 |
| O1-S2-N4 | 105.2 |
| O1-S2-C20 | 105.8 |
| O3-S2-N4 | 110.9 |
| O3-S2-C20 | 106.1 |
| N4-S2-C20 | 103.5 |
| S2-N4-C5 | 125.0 |
| N4-C5-F6 | 112.8 |
| N4-C5-F7 | 110.7 |
| N4-C5-N8 | 109.9 |
| F6-C5-F7 | 105.0 |
| F6-C5-N8 | 105.4 |
| F7-C5-N8 | 112.9 |
| C5-N8-S9 | 123.0 |

O=S(=O)(NC(F)F)c1ccccc1:

| bond | length (Å) |
| --- | --- |
| O1=S2 | 1.422 |
| S2=O3 | 1.424 |
| S2-N4 | 1.649 |
| N4-C5 | 1.412 |
| C5-F6 | 1.363 |
| C5-F7 | 1.347 |
| S2-C8 | 1.759 |
| C8:C9 | 1.391 |
| C9:C10 | 1.389 |
| C10:C11 | 1.391 |
| C11:C12 | 1.392 |
| C12:C13 | 1.389 |
| C13:C8 | 1.391 |

| angle | value (degrees) |
| --- | --- |
| O1-S2-O3 | 123.0 |
| O1-S2-N4 | 105.0 |
| O1-S2-C8 | 107.9 |
| O3-S2-N4 | 105.2 |
| O3-S2-C8 | 108.2 |
| N4-S2-C8 | 106.4 |
| S2-N4-C5 | 121.1 |
| N4-C5-F6 | 112.1 |
| N4-C5-F7 | 108.6 |
| F6-C5-F7 | 105.9 |
| S2-C8-C9 | 119.1 |
| S2-C8-C13 | 119.4 |
| C9-C8-C13 | 121.5 |
| C8-C9-C10 | 119.0 |